## Calculated geometry and vibrations (isolated molecules, Å, at the energy minimum)

### CC(=O)C[C@H]1C=CCC[C@H]1S, C9H14OS

Frequencies (harmonic, cm-1): 39, 53, 107, 139, 143, 192, 235, 283, 296, 316, 340, 394, 460, 482, 536, 571, 605, 639, 689, 763, 803, 838, 878, 883, 926, 960, 978, 989, 994, 1038, 1044, 1098, 1104, 1133, 1189, 1194, 1207, 1226, 1257, 1288, 1310, 1328, 1356, 1375, 1385, 1390, 1408, 1433, 1452, 1474, 1481, 1485, 1492, 1697, 1771, 2688, 3014, 3022, 3022, 3029, 3042, 3069, 3088, 3094, 3100, 3113, 3143, 3165, 3169
Zero-point energy: 132.8 kcal/mol
Entropy at 298.15 K (vibrations below 60 cm^-1 counted as 60): 444.5 J/(mol K)
Rotational constants (GHz): 1.655, 0.648, 0.584

25
C9H14OS
C -0.2585 -1.2718 0.8635
H 1.2946 -1.7933 3.9333
H -1.4873 1.6892 0.3284
H 1.5533 0.9080 -2.1539
H -1.6489 -1.4281 -1.3965
H -2.1391 0.3850 -2.8768
H 0.9726 -1.1325 -0.8571
H -0.0731 -0.6854 3.6636
C -1.0059 -0.5547 -1.3944
H 1.3630 2.5038 -1.4321
H -0.2885 -2.4046 3.3761
H -1.1243 -0.7931 1.3224
S -0.3059 1.8696 0.9338
C -1.2749 0.4543 -2.2272
C 0.4297 -1.5870 3.3114
H -0.5595 -2.2990 0.6299
H -1.0007 2.5435 -1.9067
C 0.6897 0.8581 -0.2117
C -0.4387 1.6964 -2.3116
C 0.8798 1.5369 -1.5649
C 0.1448 -0.5615 -0.4225
C 0.8545 -1.3710 1.8845
H -0.2463 1.9385 -3.3582
O 2.0215 -1.2891 1.5657
H 1.6479 0.7879 0.3010

### CC(=O)C[C@H]1C=CCC[C@@H]1S, C9H14OS

Frequencies (harmonic, cm-1): 36, 68, 79, 103, 139, 182, 195, 219, 279, 324, 352, 365, 418, 470, 492, 538, 604, 685, 701, 777, 806, 846, 879, 900, 936, 952, 972, 989, 995, 1041, 1073, 1099, 1115, 1126, 1178, 1202, 1222, 1232, 1246, 1284, 1301, 1325, 1362, 1374, 1378, 1387, 1405, 1427, 1456, 1474, 1484, 1486, 1496, 1702, 1772, 2691, 3016, 3018, 3020, 3028, 3038, 3044, 3063, 3068, 3100, 3114, 3158, 3164, 3179
Zero-point energy: 132.5 kcal/mol
Entropy at 298.15 K (vibrations below 60 cm^-1 counted as 60): 455.8 J/(mol K)
Rotational constants (GHz): 1.283, 0.653, 0.475

25
C9H14OS
H -3.1019 0.2321 -2.7790
C 1.4321 -0.4395 -0.3782
H 2.6589 0.7479 0.9057
O -2.1307 1.9555 -0.3699
C 1.8917 -0.9148 2.0385
H 3.3793 -0.7958 0.4678
C -2.1585 0.9068 -0.9766
C 2.4450 -0.3136 0.7517
S 2.1525 0.0147 -1.9858
H 0.3605 1.4132 -0.2066
H -1.2637 0.4736 1.6230
H 1.9220 -2.0074 1.9852
C 0.4861 -0.4582 2.2918
C -3.3751 0.4694 -1.7508
H 2.5263 -0.6371 2.8819
H -4.1260 1.2528 -1.7345
H 2.4454 1.2780 -1.6520
C -0.2711 0.1276 1.3626
C 0.1558 0.3468 -0.0667
C -0.9728 -0.0310 -1.0181
H -1.3227 -1.0480 -0.8153
H -3.7819 -0.4398 -1.3070
H 1.1749 -1.4965 -0.5039
H 0.0810 -0.6043 3.2856
H -0.6071 -0.0326 -2.0496

### NCn1nc(C[C@H]2CSC[C@H](C(=O)O)C2)nc1Cl, C10H15ClN4O2S

Frequencies (harmonic, cm-1): 23, 34, 48, 52, 69, 87, 116, 138, 156, 193, 207, 231, 259, 276, 298, 332, 357, 379, 383, 430, 469, 483, 502, 528, 580, 597, 647, 666, 702, 715, 734, 756, 784, 817, 833, 847, 879, 891, 914, 921, 942, 989, 1009, 1037, 1078, 1090, 1110, 1113, 1144, 1151, 1159, 1188, 1211, 1244, 1250, 1268, 1286, 1310, 1315, 1318, 1346, 1359, 1378, 1384, 1394, 1396, 1411, 1413, 1467, 1471, 1471, 1478, 1492, 1499, 1503, 1557, 1680, 1812, 3024, 3034, 3045, 3056, 3060, 3067, 3093, 3101, 3105, 3120, 3120, 3164, 3505, 3593, 3754
Zero-point energy: 165.7 kcal/mol
Entropy at 298.15 K (vibrations below 60 cm^-1 counted as 60): 566.9 J/(mol K)
Rotational constants (GHz): 0.546, 0.220, 0.176

33
C10H15ClN4O2S
H 0.1316 2.4037 -0.7440
C -1.7991 -0.9424 2.4959
H -3.6702 -1.5402 -0.0642
C -0.1952 0.4920 -2.6293
H 2.0357 -0.5607 0.9199
C 2.1413 1.0995 -2.0716
H 2.4547 3.0721 0.0793
C 2.5862 2.0505 0.4403
N -3.0243 -2.2797 -0.3049
N -0.2749 -1.6197 1.0789
H 1.9409 0.2586 2.4763
H 0.7751 2.1334 1.5542
H -1.8723 -0.2003 -3.0557
H -1.7626 -3.6512 0.6018
H 1.9832 2.1145 -2.4371
O -1.2738 -0.2624 -2.2994
N -0.7992 -0.1136 2.6835
N -1.5204 -1.8645 1.5613
Cl -3.2918 -0.9012 3.3091
S 3.4493 1.0936 -0.8289
H 3.2599 2.0815 1.2967
H -3.1479 -3.1359 1.5820
C 1.2366 1.4535 0.8327
H -2.3288 -1.8922 -0.9306
H 2.5101 0.5044 -2.9052
O -0.1224 1.0605 -3.6866
C 0.2945 1.3873 -0.3726
C -2.3956 -2.8107 0.8693
H -0.6755 1.0015 -0.0587
C 0.1211 -0.5731 1.7836
H 0.9783 -0.4902 -1.1769
C 0.8348 0.5334 -1.5300
C 1.4209 0.0980 1.5311